Geometry and vibrations (computed, isolated molecules, Å, at the energy minimum)

COC[C@@H]1C=CC1, C6H10O

17
COC[C@@H]1C=CC1
H -1.6327 -0.4177 0.5999
H -2.8994 -0.5828 -1.4175
C -0.7673 -0.0705 0.0196
C 0.5177 -0.5379 0.6519
C 1.8112 0.1580 0.1191
C -2.0204 -0.1942 -1.9418
H -1.9930 -0.6056 -2.9466
H 1.6234 0.9003 -0.6566
O -0.8317 -0.5794 -1.2943
H 2.5902 -0.5230 -0.2205
H 0.3824 0.0559 2.9550
C 0.8641 0.0915 1.9876
H -0.7954 1.0278 0.0030
H -2.1046 0.8956 -2.0012
H 0.5646 -1.6275 0.6272
H 2.7203 1.3181 1.9886
C 1.9705 0.6915 1.5267

Harmonic vibrations (cm^-1): 85, 108, 146, 223, 255, 356, 423, 487, 713, 827, 879, 924, 932, 944, 991, 1019, 1058, 1081, 1148, 1159, 1174, 1193, 1210, 1234, 1243, 1268, 1328, 1348, 1425, 1480, 1482, 1500, 1512, 1526, 1607, 2963, 2992, 2999, 3046, 3059, 3070, 3112, 3138, 3182, 3212
Zero-point energy: 389 kJ/mol
Entropy at 298.15 K (vibrations below 60 cm^-1 counted as 60): 356.0 J/(mol K)
Rotational constants (GHz): 8.131, 1.405, 1.300

COc1ccc(C2=C[C@@H](C(C)(C)C)C2)cc1, C15H20O

36
COc1ccc(C2=C[C@@H](C(C)(C)C)C2)cc1
H -2.5127 0.9674 -4.4006
C -0.3224 -0.5936 2.2082
O 1.9268 -2.0679 4.7206
H 2.7113 0.0420 0.8636
H 0.3289 -3.2939 5.2201
C 1.9693 -0.3177 1.5640
C 0.1649 0.5594 0.0814
H -1.8219 1.5328 0.2019
C 0.6073 -0.1175 1.2896
H 1.5715 -3.0060 6.4573
C -0.5346 -0.4810 -3.1575
C 2.3754 -0.9683 2.7103
H -0.1408 2.8352 -4.0157
H -0.6952 2.6289 -1.6447
C 0.9901 -2.5478 5.6645
C -1.2326 0.8597 -0.4223
H 1.8078 1.2987 -1.2384
H 3.4221 -1.1279 2.9266
C 0.0710 1.7648 -4.0357
C 1.4259 -1.4403 3.6239
C -0.5283 1.5468 -1.6402
H -0.6794 -1.6052 4.0622
H 0.3922 -1.7328 6.0759
H -1.1203 -1.0596 -2.4431
H 1.1256 1.6228 -3.7950
H -2.5128 2.3488 -3.3005
C -0.8207 1.0149 -3.0474
C 0.7706 1.1467 -0.9694
C 0.0718 -1.2519 3.3733
C -2.2857 1.2845 -3.3816
H -1.3777 -0.4500 2.0160
H 0.5190 -0.6949 -2.9785
H -1.8366 -0.0130 -0.6718
H -2.9497 0.7442 -2.7055
H -0.0925 1.4061 -5.0530
H -0.7876 -0.8345 -4.1582

Harmonic vibrations (cm^-1): 33, 39, 56, 82, 113, 125, 197, 222, 225, 237, 255, 269, 270, 284, 324, 351, 370, 393, 419, 432, 461, 481, 503, 520, 546, 627, 649, 702, 739, 810, 821, 833, 850, 861, 922, 948, 949, 950, 959, 967, 977, 979, 1010, 1029, 1052, 1058, 1073, 1092, 1118, 1126, 1183, 1192, 1204, 1208, 1214, 1226, 1259, 1273, 1285, 1302, 1314, 1338, 1346, 1359, 1399, 1402, 1428, 1453, 1476, 1480, 1488, 1489, 1491, 1507, 1510, 1511, 1518, 1522, 1549, 1620, 1651, 1672, 3016, 3020, 3021, 3023, 3032, 3048, 3089, 3096, 3097, 3099, 3100, 3101, 3106, 3113, 3157, 3179, 3180, 3183, 3205, 3220
Zero-point energy: 821 kJ/mol
Entropy at 298.15 K (vibrations below 60 cm^-1 counted as 60): 529.5 J/(mol K)
Rotational constants (GHz): 1.813, 0.194, 0.185

COc1ccc(C2=C[C@@H](C3CC3)C2)cc1, C14H16O

31
COc1ccc(C2=C[C@@H](C3CC3)C2)cc1
C -0.6189 1.2190 1.3624
H -1.5376 0.7672 1.7128
C -0.0134 -0.9222 0.2365
C -1.1042 -3.4934 -1.4489
H 3.1014 4.5249 1.5881
H -3.0976 -3.3514 -0.4910
H -0.0287 -3.7507 0.3799
C -0.3652 -2.9339 -0.2637
C 0.7812 -1.9164 -0.5852
H 0.8655 -1.6788 -1.6466
H 1.7631 -2.1789 -0.1890
H -3.0251 -4.5393 -1.8682
O 1.0298 4.4194 1.6145
H 2.6608 2.8313 0.1135
C 0.8461 3.1260 1.2405
H -2.0218 -2.7523 -3.3343
H -1.9241 -1.7239 1.0715
H 2.2891 5.0805 0.1032
H -0.5590 -4.2494 -2.0003
H 2.1930 6.0524 1.5877
C 1.4426 1.0693 0.1487
C -0.3395 2.5303 1.6859
H -1.0201 3.1201 2.2832
H 2.1409 0.5021 -0.4529
C -1.9949 -2.6033 -2.2660
C 2.2264 5.0431 1.1921
C -2.5936 -3.6732 -1.3906
H -2.1019 -1.5786 -1.9407
C 1.7409 2.3939 0.4686
C 0.2708 0.4604 0.5858
C -1.0060 -1.7941 0.5027

Harmonic vibrations (cm^-1): 32, 43, 71, 87, 109, 128, 202, 227, 262, 268, 296, 315, 416, 420, 458, 461, 501, 530, 559, 625, 648, 720, 741, 793, 811, 820, 828, 839, 852, 893, 918, 924, 951, 958, 979, 997, 1029, 1045, 1048, 1065, 1076, 1086, 1114, 1126, 1133, 1145, 1183, 1192, 1202, 1206, 1213, 1215, 1229, 1269, 1287, 1311, 1338, 1346, 1359, 1407, 1453, 1470, 1474, 1479, 1507, 1516, 1518, 1549, 1620, 1651, 1672, 3022, 3036, 3043, 3090, 3098, 3142, 3145, 3151, 3159, 3179, 3179, 3182, 3205, 3221, 3228, 3240
Zero-point energy: 691 kJ/mol
Entropy at 298.15 K (vibrations below 60 cm^-1 counted as 60): 489.1 J/(mol K)
Rotational constants (GHz): 2.101, 0.230, 0.222